## Bond lengths and angles of c1ccc(N2CCCO2)cc1 (calculated, gas phase, atoms numbered as in the SMILES, hydrogens last)

bond: length (Å)
C1:C2: 1.391
C2:C3: 1.388
C3:C4: 1.398
C4-N5: 1.423
N5-C6: 1.461
C6-C7: 1.534
C7-C8: 1.531
C8-O9: 1.444
C4:C10: 1.395
C10:C11: 1.390
C11:C1: 1.389
O9-N5: 1.421
C1-H12: 1.080
C2-H13: 1.081
C3-H14: 1.080
C6-H15: 1.087
C6-H16: 1.085
C7-H17: 1.087
C7-H18: 1.087
C8-H19: 1.091
C8-H20: 1.087
C10-H21: 1.078
C11-H22: 1.081

angle: value (degrees)
C2-C1-C11: 119.0
C1-C2-C3: 120.7
C2-C3-C4: 120.2
C3-C4-N5: 119.7
C3-C4-C10: 119.2
N5-C4-C10: 120.9
C4-N5-C6: 116.0
C4-N5-O9: 111.4
C6-N5-O9: 102.1
N5-C6-C7: 104.5
C6-C7-C8: 102.0
C7-C8-O9: 105.7
C8-O9-N5: 106.9
C4-C10-C11: 120.0